# Calculated bonds broken and formed (gas phase, 298.15 K, bond dissociation enthalpies in kcal/mol, machine-learned potential, ±0.5 kcal/mol)

CSc1ccc(O)nc1 + CCl -> COc1ccc(SC)cn1 + Cl; broken O-H in CSc1ccc(O)nc1 91.8, C-Cl in CCl 83.6; formed O-C in COc1ccc(SC)cn1 68.5, H-Cl in Cl 103.0; ΔH 175.4 - 171.5 = 3.9 kcal/mol

CSCCCNC(C)=O + CCl -> C + CSCC(Cl)CNC(C)=O; broken H-C in CSCCCNC(C)=O 98.5, C-Cl in CCl 83.6; formed H-C in C 104.7, C-Cl in CSCC(Cl)CNC(C)=O 85.6; ΔH 182.1 - 190.3 = -8.2 kcal/mol

OCCC=NCCl + O -> OCCC=NC(O)Cl + [H][H]; broken C-H in OCCC=NCCl 88.2, O-H in O 118.6; formed C-O in OCCC=NC(O)Cl 89.9, H-H in [H][H] 104.1; ΔH 206.8 - 194.0 = 12.8 kcal/mol